# Calculated enthalpies of isomers (isolated molecules, 298.15 K)

## C13H14N6O4S (±0.3 kcal/mol)

| isomer | ΔH relative to the lowest isomer listed (kcal/mol) |
| --- | --- |
| C=CNc1nc([C@H](c2nnno2)[C@H](CO)CSc2ccoc2)no1 | 0.7 |
| C=CNc1nc([C@H](c2nnno2)[C@@H](CO)CSc2ccoc2)no1 | 0.0 |

## C6H8F2N2 (±0.5 kcal/mol)

| isomer | ΔH relative to the lowest isomer listed (kcal/mol) |
| --- | --- |
| C/N=C(/CC#N)CC(F)F | 13.9 |
| CNc1cccn1C(F)F | 9.0 |
| NCc1ccc(C(F)F)[nH]1 | 0.0 |

## C9H10N2O2 (±0.2 kcal/mol)

| isomer | ΔH relative to the lowest isomer listed (kcal/mol) |
| --- | --- |
| O=[N+]([O-])[C@H]1N[C@H]1Cc1ccccc1 | 1.6 |
| O=[N+]([O-])[C@H]1N[C@@H]1Cc1ccccc1 | 0.0 |

## C9H10OS (±0.5 kcal/mol)

| isomer | ΔH relative to the lowest isomer listed (kcal/mol) |
| --- | --- |
| C[S@](=O)/C=C/c1ccccc1 | 23.0 |
| C/C=C/C(=O)Cc1cccs1 | 11.7 |
| C=Cc1ccc(CC(C)=O)s1 | 9.4 |
| Oc1cccc(/C=C/CS)c1 | 5.2 |
| O=CCSCc1ccccc1 | 1.9 |
| O=CCCc1cccc(S)c1 | 0.0 |